## Reaction enthalpies from bond strengths, computed (gas phase, 298.15 K, bond dissociation enthalpies in kcal/mol, machine-learned potential, ±0.5 kcal/mol)

NCc1ccc(N)nc1 + Cl (hydrogen chloride) -> Nc1ccc(CCl)cn1 + N (ammonia); broken C-N in NCc1ccc(N)nc1 73.0, Cl-H in Cl (hydrogen chloride) 103.0; formed C-Cl in Nc1ccc(CCl)cn1 71.5, N-H in N (ammonia) 107.2; ΔH 176.0 - 178.7 = -2.7 kcal/mol